# Computed bond lengths and angles of NN[C@H]1CC[C@@H]2[C@H](O)[C@H](S(N)(=O)=O)O[C@H]21 (isolated molecules, atoms numbered as in the SMILES, hydrogens last)

bond,length (Å)
N1-N2,1.423
N2-C3,1.455
C3-C4,1.559
C4-C5,1.566
C5-C6,1.516
C6-C7,1.511
C7-O8,1.416
C7-C9,1.565
C9-S10,1.803
S10-N11,1.628
S10=O12,1.422
S10=O13,1.433
C9-O14,1.427
O14-C15,1.424
C15-C3,1.514
C15-C6,1.507
N1-H16,1.017
N1-H17,1.010
N2-H18,1.011
C3-H19,1.098
C4-H20,1.089
C4-H21,1.089
C5-H22,1.087
C5-H23,1.089
C6-H24,1.092
C7-H25,1.089
O8-H26,0.964
C9-H27,1.092
N11-H28,1.013
N11-H29,1.010
C15-H30,1.097

angle,value (degrees)
N1-N2-C3,113.9
N2-C3-C4,111.4
N2-C3-C15,109.8
C4-C3-C15,99.8
C3-C4-C5,107.8
C4-C5-C6,101.8
C5-C6-C7,128.9
C5-C6-C15,101.5
C7-C6-C15,100.7
C6-C7-O8,109.7
C6-C7-C9,98.3
O8-C7-C9,113.5
C7-C9-S10,113.0
C7-C9-O14,109.0